Electron affinities of radicals, calculated (gas phase, 298.15 K, ±0.02 eV):

radical: anion, electron affinity (eV)
- [CH2]C(=O)NC1CCC(OC(F)(F)F)CC1: [CH2-]C(=O)NC1CCC(OC(F)(F)F)CC1, 1.790
- CP(C)c1c(N([NH])CO)cc(F)c2nncnc12: CP(C)c1c(N([NH-])CO)cc(F)c2nncnc12, 2.045
- CCCNC(=O)[C](C)C(F)(F)F: CCCNC(=O)[C-](C)C(F)(F)F, 2.187
- COC([O])Cc1ccc(F)cc1: COC([O-])Cc1ccc(F)cc1, 2.723
- CC(=O)[N]C1CCC(OC(F)(F)F)CC1: CC(=O)[N-]C1CCC(OC(F)(F)F)CC1, 3.028
- CCC[N]C(=O)C(C)C(F)(F)F: CCC[N-]C(=O)C(C)C(F)(F)F, 3.128